Calculated forces (±9 meV/Å), one bond to hydrogen stretched or pressed. Atoms in the order of the SMILES, hydrogens last

molecule	bond	relaxed length (Å)	length (Å)	force on H, away from its neighbour (meV/Å)	energy above the relaxed shape (meV)
NC(=O)C#CCC=O	C6–H12	1.093	0.962	6319	365
C[C@@H](CP(C)C)OC(=O)CCCl	C5–H20	1.089	1.001	3781	153
CN(C)[C@@H](Cl)C[C@H]1CO1	C3–H14	1.095	1.204	-2499	151
C=C/C=C(\B(O)O)C(=O)C#CC	C1–H14	1.083	0.997	3838	152